## Reaction thermochemistry (calculated, gas phase, 298.15 K, machine-learned potential, ±4 kJ/mol)

| reaction | type | ΔH (kJ/mol) | ΔG (kJ/mol) |
| --- | --- | --- | --- |
| CCCCC(Br)c1cccc(Cc2ccccc2)c1 -> CCCC=Cc1cccc(Cc2ccccc2)c1 + hydrogen bromide, Br | reverse of the addition of hydrogen bromide to the C=C bond | 61 | 12 |
| CCCC=Cc1cccc(Cc2cccc([N+](=O)[O-])c2)c1 + water, O -> CCCC=Cc1cccc(Cc2ccccc2)c1 + nitric acid, O[N+](=O)[O-] | reverse of the nitration of the aromatic ring with nitric acid | 128 | 119 |
| CCCCCc1cccc(Cl)c1 -> CCCC=Cc1cccc(Cl)c1 + hydrogen, [H][H] | reverse of the hydrogenation of the C=C bond | 107 | 69 |
| CCCCC(Br)c1cccc(Cl)c1 -> CCCC=Cc1cccc(Cl)c1 + hydrogen bromide, Br | reverse of the addition of hydrogen bromide to the C=C bond | 58 | 10 |
| CC(Cl)CC=Cc1cccc(F)c1 + hydrogen chloride, Cl -> CCCC=Cc1cccc(F)c1 + chlorine, ClCl | reverse of the chlorination of a saturated carbon | 133 | 128 |
| CCCC(Br)Cc1cccc(F)c1 -> CCCC=Cc1cccc(F)c1 + hydrogen bromide, Br | reverse of the addition of hydrogen bromide to the C=C bond | 65 | 18 |
| CCCCC(O)c1cccc(N(C)C)c1 -> CCCC=Cc1cccc(N(C)C)c1 + water, O | reverse of the addition of water to the C=C bond | 29 | -19 |
| CCC(Cl)C=Cc1cccc(N(C)C)c1 + hydrogen chloride, Cl -> CCCC=Cc1cccc(N(C)C)c1 + chlorine, ClCl | reverse of the chlorination of a saturated carbon | 132 | 128 |
| CCCC(Br)C(Br)c1cccc(O)c1 -> CCCC=Cc1cccc(O)c1 + bromine, BrBr | reverse of the addition of bromine to the C=C bond | 110 | 59 |
| C=Cc1cccc(O)c1 + butane, CCCC -> CCCC=Cc1cccc(O)c1 + methane, C | reverse of the exchange of groups with methane | -22 | -14 |
| CCCC1CC=CCC1c1cccc(OC(C)=O)c1 -> CCCC=Cc1cccc(OC(C)=O)c1 + 1,3-butadiene, C=CC=C | reverse of the Diels-Alder reaction with 1,3-butadiene | 153 | 90 |
| CCCCC(Br)c1cccc(OC(C)=O)c1 -> CCCC=Cc1cccc(OC(C)=O)c1 + hydrogen bromide, Br | reverse of the addition of hydrogen bromide to the C=C bond | 61 | 13 |
| CCCC(Br)C(Br)c1cccc(S(C)(=O)=O)c1 -> CCCC=Cc1cccc(S(C)(=O)=O)c1 + bromine, BrBr | reverse of the addition of bromine to the C=C bond | 109 | 57 |
| CCCC(Cl)Cc1cccc(S(C)(=O)=O)c1 -> CCCC=Cc1cccc(S(C)(=O)=O)c1 + hydrogen chloride, Cl | reverse of the addition of hydrogen chloride to the C=C bond | 57 | 10 |
| CCCC=Cc1cc(S)cc([N+](=O)[O-])c1 + water, O -> CCCC=Cc1cccc(S)c1 + nitric acid, O[N+](=O)[O-] | reverse of the nitration of the aromatic ring with nitric acid | 127 | 121 |
| CCCC=Cc1cccc(S)c1Cl + hydrogen chloride, Cl -> CCCC=Cc1cccc(S)c1 + chlorine, ClCl | reverse of the chlorination of the aromatic ring | 120 | 115 |
| CCCCC(Br)c1cccc(SC)c1 -> CCCC=Cc1cccc(SC)c1 + hydrogen bromide, Br | reverse of the addition of hydrogen bromide to the C=C bond | 59 | 12 |
| CCCC=Cc1cccc(S(C)=O)c1 + water, O -> CCCC=Cc1cccc(SC)c1 + hydrogen peroxide, OO | reverse of the oxidation of the sulfur atom with hydrogen peroxide | 214 | 209 |
| CCCC(Br)C(Br)c1cccc([N+](=O)[O-])c1 -> CCCC=Cc1cccc([N+](=O)[O-])c1 + bromine, BrBr | reverse of the addition of bromine to the C=C bond | 107 | 53 |
| CCCC(O)Cc1cccc([N+](=O)[O-])c1 -> CCCC=Cc1cccc([N+](=O)[O-])c1 + water, O | reverse of the addition of water to the C=C bond | 34 | -17 |
| CCc1cc(C=CCC(=O)OC)cc([N+](=O)[O-])c1 + water, O -> CCc1cccc(C=CCC(=O)OC)c1 + nitric acid, O[N+](=O)[O-] | reverse of the nitration of the aromatic ring with nitric acid | 130 | 124 |
| CCc1cccc(C=CCC(=O)OC)c1Cl + hydrogen chloride, Cl -> CCc1cccc(C=CCC(=O)OC)c1 + chlorine, ClCl | reverse of the chlorination of the aromatic ring | 123 | 118 |
| CCc1cccc(C(O)CCC(C)(C)C)c1 -> CCc1cccc(C=CCC(C)(C)C)c1 + water, O | reverse of the addition of water to the C=C bond | 30 | -20 |
| CCc1cc(C=CCC(C)(C)C)ccc1[N+](=O)[O-] + water, O -> CCc1cccc(C=CCC(C)(C)C)c1 + nitric acid, O[N+](=O)[O-] | reverse of the nitration of the aromatic ring with nitric acid | 121 | 112 |